Reaction enthalpies from bond strengths (computed, isolated molecules, 298.15 K, bond dissociation enthalpies in kJ/mol, machine-learned potential, ±2 kJ/mol):

CSCN(C)C(=O)CCO + OO → CSCN(C)C(=O)CC(O)O + O: ΔH -302.8 kJ/mol
  broken: C-H in CSCN(C)C(=O)CCO 397.6, O-O in OO 209.5
  formed: C-O in CSCN(C)C(=O)CC(O)O 413.5, H-O in O 496.4